# Electron affinities of radicals, computed (isolated molecules, 298.15 K, machine-learned potential, ±2 kJ/mol)

radical,anion,electron affinity (kJ/mol)
N[C](Cl)C(=O)NCCc1ccccc1,N[C-](Cl)C(=O)NCCc1ccccc1,138.2
[CH2]C(=O)NCCCCS(C)(=O)=O,[CH2-]C(=O)NCCCCS(C)(=O)=O,203.4
C=C(C)CC(C)OC(=O)[CH]Br,C=C(C)CC(C)OC(=O)[CH-]Br,205.9
C=CC(O)Cc1c(NC)nc(N[O])c(C(N)=O)c1[N+](=O)[O-],C=CC(O)Cc1c(NC)nc(N[O-])c(C(N)=O)c1[N+](=O)[O-],211.0
CC(=O)NCCC[CH]S(C)(=O)=O,CC(=O)NCCC[CH-]S(C)(=O)=O,227.5
C=CC(O)Cc1c(NC)nc([N]O)c(C(N)=O)c1[N+](=O)[O-],C=CC(O)Cc1c(NC)nc([N-]O)c(C(N)=O)c1[N+](=O)[O-],250.1
[CH2]S(=O)(=O)CCCCNC(C)=O,[CH2-]S(=O)(=O)CCCCNC(C)=O,263.5
NC(Cl)C(=O)[N]CCc1ccccc1,NC(Cl)C(=O)[N-]CCc1ccccc1,322.9
CC(=O)[N]CCCCS(C)(=O)=O,CC(=O)[N-]CCCCS(C)(=O)=O,328.9
C=CC(O)Cc1c([N]C)nc(NO)c(C(N)=O)c1[N+](=O)[O-],C=CC(O)Cc1c([N-]C)nc(NO)c(C(N)=O)c1[N+](=O)[O-],334.7
CN(C)c1ccc(C([O])=O)nn1,CN(C)c1ccc(C(=O)[O-])nn1,344.0
C=CC(O)Cc1c(NC)nc(NO)c(C([NH])=O)c1[N+](=O)[O-],C=CC(O)Cc1c(NC)nc(NO)c(C([NH-])=O)c1[N+](=O)[O-],371.0